**Interaction energies, computed (isolated molecules, molecules kept rigid in the shapes that they have in contact, zero with the same shapes far apart, ±0.004 eV)**

CCl and [H][H], Cl···H:

| distance (Å) | interaction energy (eV) |
| --- | --- |
| 2.62 | -0.011 |
| 2.82 | -0.027 |
| 3.02 | -0.030 |
| 3.22 | -0.028 |
| 3.42 | -0.024 |
| 3.72 | -0.018 |
| 4.02 | -0.013 |
| 4.52 | -0.007 |
| 5.02 | -0.004 |
| 6.02 | -0.001 |
| 7.02 | -0.001 |
| 9.02 | 0.000 |

[C-]#[N+]CCC#N and CCl, C···Cl:

| distance (Å) | interaction energy (eV) |
| --- | --- |
| 3.17 | -0.102 |
| 3.37 | -0.183 |
| 3.57 | -0.201 |
| 3.77 | -0.191 |
| 3.97 | -0.169 |
| 4.27 | -0.133 |
| 4.57 | -0.102 |
| 5.07 | -0.066 |
| 5.57 | -0.043 |
| 6.57 | -0.021 |
| 7.57 | -0.011 |
| 9.57 | -0.004 |

NC(=O)CCF and CC(=O)O, O···H:

| distance (Å) | interaction energy (eV) |
| --- | --- |
| 1.27 | -0.169 |
| 1.47 | -0.683 |
| 1.67 | -0.789 |
| 1.87 | -0.735 |
| 2.07 | -0.629 |
| 2.37 | -0.468 |
| 2.67 | -0.339 |
| 3.17 | -0.200 |
| 3.67 | -0.123 |
| 4.67 | -0.054 |
| 5.67 | -0.028 |
| 7.67 | -0.010 |

CC(C)CC#N and Clc1ccccc1, C···C:

| distance (Å) | interaction energy (eV) |
| --- | --- |
| 2.94 | -0.138 |
| 3.14 | -0.240 |
| 3.34 | -0.263 |
| 3.54 | -0.250 |
| 3.74 | -0.222 |
| 4.04 | -0.175 |
| 4.34 | -0.135 |
| 4.84 | -0.086 |
| 5.34 | -0.056 |
| 6.34 | -0.027 |
| 7.34 | -0.015 |
| 9.34 | -0.006 |

NC(=O)CP and c1ccccc1, P···C:

| distance (Å) | interaction energy (eV) |
| --- | --- |
| 3.37 | -0.147 |
| 3.57 | -0.233 |
| 3.77 | -0.253 |
| 3.97 | -0.241 |
| 4.17 | -0.216 |
| 4.47 | -0.174 |
| 4.77 | -0.136 |
| 5.27 | -0.090 |
| 5.77 | -0.060 |
| 6.77 | -0.028 |
| 7.77 | -0.015 |
| 9.77 | -0.005 |

[OH-] and CBr, O···H:

| distance (Å) | interaction energy (eV) |
| --- | --- |
| 1.32 | -0.434 |
| 1.52 | -0.714 |
| 1.72 | -0.777 |
| 1.92 | -0.742 |
| 2.12 | -0.671 |
| 2.42 | -0.551 |
| 2.72 | -0.445 |
| 3.22 | -0.314 |
| 3.72 | -0.228 |
| 4.72 | -0.132 |
| 5.72 | -0.083 |
| 7.72 | -0.042 |